**Computed enthalpies of isomers (gas phase, 298.15 K, from a machine-learned potential, ±1 kJ/mol)**

C11H11NO2

isomer	ΔH relative to the lowest isomer listed (kJ/mol)
C(/C=C/Oc1ccccc1)=N/[C@@H]1CO1	15.4
C(=C/Oc1ccccc1)/C=N\[C@@H]1CO1	18.3
C(=C/Oc1ccccc1)/C=N/[C@@H]1CO1	2.5
C(=C\Oc1ccccc1)/C=N/[C@@H]1CO1	0.0

C5H10NO3P

isomer	ΔH relative to the lowest isomer listed (kJ/mol)
C[C@@H](CCC#N)P(=O)(O)O	0.0
CO[P@@](C)(=O)OCCC#N	86.8
CP(C)C/C(O)=C/[N+](=O)[O-]	576.5

C9H9NO4

isomer	ΔH relative to the lowest isomer listed (kJ/mol)
O=[N+]([O-])c1ccc([C@@H]2O[C@H]2CO)cc1	0.0
O=[N+]([O-])c1ccc([C@@H]2O[C@@H]2CO)cc1	9.8